Reaction thermochemistry (calculated, isolated molecules, 298.15 K, ±0.5 kcal/mol)

| reaction | type | heat of reaction (kcal/mol) | Gibbs energy of reaction (kcal/mol) |
| --- | --- | --- | --- |
| O=CC1CN1 + NO = ON=CC1CN1 + O | oxime formation | -11.4 | -10.1 |
| O=CC1CN1 + ClCl = O=CC1NC1Cl + Cl | chlorination of a saturated carbon | -28.6 | -28.1 |
| O=CC1CN1 + ClCl = O=CC1(Cl)CN1 + Cl | chlorination of a saturated carbon | -28.6 | -28.1 |
| O=CC1CN1 + CN = CN=CC1CN1 + O | imine formation with methylamine | -5.1 | -3.8 |